Bonds broken and formed, calculated (gas phase, 298.15 K, bond dissociation enthalpies in kJ/mol, from a machine-learned potential, ±2 kJ/mol)

COCC=C=CC1CC1 + C → COC + CC=C=CC1CC1; broken O-C in COCC=C=CC1CC1 302.1, C-H in C 438.0; formed O-C in COC 349.5, C-H in CC=C=CC1CC1 371.7; ΔH 740.1 - 721.2 = 18.9 kJ/mol

CC(=O)c1cnc(Br)nc1 + CCl → CBr + CC(=O)c1cnc(Cl)nc1; broken Br-C in CC(=O)c1cnc(Br)nc1 325.7, C-Cl in CCl 349.7; formed Br-C in CBr 293.5, C-Cl in CC(=O)c1cnc(Cl)nc1 391.7; ΔH 675.4 - 685.2 = -9.8 kJ/mol